## Acidities (calculated, gas phase, 298.15 K, machine-learned potential, ±2 kJ/mol)

### C=CC=C(C(=O)CC#N)C1CC1

| ion formed | atom | deprotonation enthalpy (kJ/mol) |
| --- | --- | --- |
| C=CC=C(C(=O)[CH-]C#N)C1CC1 | C | 1402.1 |

### NC=CCCO

| ion formed | atom | deprotonation enthalpy (kJ/mol) |
| --- | --- | --- |
| NC=CCC[O-] | O | 1534.3 |
| [NH-]C=CCCO | N | 1540.7 |

### CC(=O)CC(=O)C=CCC#N

| ion formed | atom | deprotonation enthalpy (kJ/mol) |
| --- | --- | --- |
| CC(=O)CC(=O)C=C[CH-]C#N | C | 1367.7 |
| CC(=O)[CH-]C(=O)C=CCC#N | C | 1394.4 |
| [CH2-]C(=O)CC(=O)C=CCC#N | C | 1474.6 |

### COC(N)(C#N)CN

| ion formed | atom | deprotonation enthalpy (kJ/mol) |
| --- | --- | --- |
| COC([NH-])(C#N)CN | N | 1519.9 |
| COC(N)(C#N)C[NH-] | N | 1576.1 |